Reaction thermochemistry (calculated, gas phase, 298.15 K, ±0.7 kcal/mol):

reaction	type	ΔH (kcal/mol)
CC(C)c1cc(S(C)(=O)=O)[nH]n1 + chlorine, ClCl -> CC(C)(Cl)c1cc(S(C)(=O)=O)[nH]n1 + hydrogen chloride, Cl	chlorination of a saturated carbon	-31.4
CC(C)c1cc(S(C)(=O)=O)n[nH]1 + chlorine, ClCl -> CC(C)c1[nH]nc(S(C)(=O)=O)c1Cl + hydrogen chloride, Cl	chlorination of the aromatic ring	-24.1
CC(C)c1cc(S)[nH]n1 + methane, C -> propane, CCC + Cc1cc(S)[nH]n1	exchange of groups with methane	3.5
CC(C)c1cc(S)n[nH]1 + chlorine, ClCl -> CC(CCl)c1cc(S)n[nH]1 + hydrogen chloride, Cl	chlorination of a saturated carbon	-28.8
CCc1cc(-c2ccccc2)[nH]n1 + chlorine, ClCl -> CCc1cc(-c2ccccc2Cl)[nH]n1 + hydrogen chloride, Cl	chlorination of the aromatic ring	-28.1
CCc1cc(Br)n[nH]1 + chlorine, ClCl -> ClCCc1cc(Br)n[nH]1 + hydrogen chloride, Cl	chlorination of a saturated carbon	-28.9
CCc1cc(C#N)n[nH]1 + chlorine, ClCl -> CC(Cl)c1cc(C#N)n[nH]1 + hydrogen chloride, Cl	chlorination of a saturated carbon	-28.8
CCc1cc(C(=O)OC)[nH]n1 + nitric acid, O[N+](=O)[O-] -> CCc1n[nH]c(C(=O)OC)c1[N+](=O)[O-] + water, O	nitration of the aromatic ring with nitric acid	-23.0